Calculated enthalpies of isomers of C11H14OS (isolated molecules, 298.15 K, ±0.02 eV):

isomer,relative enthalpy (eV)
CSc1cccc(/C=C/CCO)c1,0.804
CC(C)c1cccc(C(=O)CS)c1,0.054
CCc1cccc(C(=O)CSC)c1,0.119
COC/C=C/c1cccc(SC)c1,1.306
CC(C)CC(=O)c1cccc(S)c1,0.000
CSC/C=C/c1cccc(CO)c1,0.836
CCCC(=O)c1cccc(SC)c1,0.097
COc1cccc(/C=C/CSC)c1,1.091